Conformers (calculated, isolated molecules, atoms numbered as in the SMILES, hydrogens last, ±0.1 kcal/mol)

**C=CCC[C@](O)(S)C#N**

conformer: shape | energy above the lowest (kcal/mol)
1: C1-C2-C3-C4 -115°; C2-C3-C4-C5 -178°; C3-C4-C5-O6 -57°; C4-C5-O6-H17 -172°; C4-C5-S7-H18 56° | 0.00
2: C1-C2-C3-C4 -1°; C2-C3-C4-C5 179°; C3-C4-C5-O6 -175°; C4-C5-O6-H17 -173°; C4-C5-S7-H18 56° | 0.38
3: C1-C2-C3-C4 1°; C2-C3-C4-C5 178°; C3-C4-C5-O6 -57°; C4-C5-O6-H17 -73°; C4-C5-S7-H18 -175° | 0.91
4: C1-C2-C3-C4 124°; C2-C3-C4-C5 -65°; C3-C4-C5-O6 -50°; C4-C5-O6-H17 -172°; C4-C5-S7-H18 56° | 1.29
5: C1-C2-C3-C4 -125°; C2-C3-C4-C5 62°; C3-C4-C5-O6 173°; C4-C5-O6-H17 -178°; C4-C5-S7-H18 56° | 1.43

**CC#C[C@](O)(C#N)Cc1ccc(F)cc1**

1: C3-C4-O5-H19 -49°; C3-C4-C8-C9 59°; C4-C8-C9-C10 -90° | 0.00
2: C3-C4-O5-H19 -49°; C3-C4-C8-C9 58°; C4-C8-C9-C10 -93° | 0.00
3: C3-C4-O5-H19 -42°; C3-C4-C8-C9 -55°; C4-C8-C9-C10 -80° | 0.36
4: C3-C4-O5-H19 174°; C3-C4-C8-C9 -174°; C4-C8-C9-C10 92° | 0.45
5: C3-C4-O5-H19 51°; C3-C4-C8-C9 -63°; C4-C8-C9-C10 -86° | 0.82

**CC#CC[C@](O)(Br)C#N**

1: C3-C4-C5-O6 52°; C4-C5-O6-H15 -46° | 0.00
2: C3-C4-C5-O6 -176°; C4-C5-O6-H15 179° | 0.78
3: C3-C4-C5-O6 -178°; C4-C5-O6-H15 179° | 0.78
4: C3-C4-C5-O6 -65°; C4-C5-O6-H15 175° | 1.13
5: C3-C4-C5-O6 -57°; C4-C5-O6-H15 45° | 2.14

**CC#CC[C@](O)(C#N)C(F)(F)F**

1: C3-C4-C5-O6 -46°; C4-C5-O6-H18 40°; C4-C5-C9-F10 175° | 0.00
2: C3-C4-C5-O6 66°; C4-C5-O6-H18 -173°; C4-C5-C9-F10 -174° | 0.11
3: C3-C4-C5-O6 178°; C4-C5-O6-H18 -179°; C4-C5-C9-F10 73° | 0.16
4: C3-C4-C5-O6 -56°; C4-C5-O6-H18 -175°; C4-C5-C9-F10 178° | 1.66
5: C3-C4-C5-O6 58°; C4-C5-O6-H18 39°; C4-C5-C9-F10 178° | 1.72

**CC#CC[C@](O)(C#N)[C@H]1CO1**

1: C3-C4-C5-O6 177°; C4-C5-O6-H17 85°; C4-C5-C9-C10 -156°; hydrogen bond O6-H···O11 2.08 Å | 0.00
2: C3-C4-C5-O6 54°; C4-C5-O6-H17 -43°; C4-C5-C9-C10 -132° | 0.36
3: C3-C4-C5-O6 -64°; C4-C5-O6-H17 79°; C4-C5-C9-C10 -162°; hydrogen bond O6-H···O11 2.16 Å | 0.41
4: C3-C4-C5-O6 54°; C4-C5-O6-H17 -50°; C4-C5-C9-C10 90° | 1.48
5: C3-C4-C5-O6 59°; C4-C5-O6-H17 77°; C4-C5-C9-C10 -153°; hydrogen bond O6-H···O11 2.17 Å | 1.69